## Isomers, calculated (gas phase, 298.15 K)

### C10H7F4NO (±1.1 kJ/mol)

isomer,relative enthalpy (kJ/mol)
O=C(Cc1ccc(C(F)(F)F)cc1)/N=C\F,1
O=C(Cc1ccc(C(F)(F)F)cc1)/N=C/F,0

### C7H8N2O3 (±0.9 kJ/mol)

isomer,relative enthalpy (kJ/mol)
CC(=O)N[C@@H]1C(=O)OC[C@H]1C#N,5
CC(=O)N[C@@H]1C(=O)OC[C@@H]1C#N,0

### C7H11BrN2O (±2 kJ/mol)

isomer,relative enthalpy (kJ/mol)
CC(C)N(O)c1cc(Br)c[nH]1,124
C=C[C@@H](N/C=C\Br)NC(C)=O,13
C=C[C@@H](Br)N/C=C\NC(C)=O,0